Computed heats of reaction (isolated molecules, 298.15 K, ±0.7 kcal/mol)

reaction                                                                            heat of reaction (kcal/mol)  ΔG (kcal/mol)
CC(=O)Oc1coc(CO)n1 + chlorine, ClCl ⇌ O=C(CCl)Oc1coc(CO)n1 + hydrogen chloride, Cl  -21.5                        -20.5
CC(=O)Oc1coc(CO)n1 + methane, C ⇌ CC(=O)Oc1coc(C)n1 + methanol, CO                  3.3                          1.2